**Computed electron affinities of radicals (gas phase, 298.15 K, machine-learned potential, ±2 kJ/mol)**

| radical | anion | electron affinity (kJ/mol) |
| --- | --- | --- |
| [CH2]S(=O)(=O)CCOC(C)=O | [CH2-]S(=O)(=O)CCOC(C)=O | 231.7 |
| [CH2]C(=O)OCCS(C)(=O)=O | [CH2-]C(=O)OCCS(C)(=O)=O | 234.6 |
| CC(=O)OC[CH]S(C)(=O)=O | CC(=O)OC[CH-]S(C)(=O)=O | 250.1 |